Interaction energies of C#CCN=C=S and c1ccsc1, H···S (computed, isolated molecules, molecules kept rigid in the shapes that they have in contact, zero with the same shapes far apart, ±0.4 kJ/mol)

| distance (Å) | interaction energy (kJ/mol) |
| --- | --- |
| 2.49 | -15 |
| 2.69 | -23 |
| 2.89 | -24 |
| 3.09 | -23 |
| 3.29 | -21 |
| 3.59 | -17 |
| 3.89 | -13 |
| 4.39 | -8 |
| 4.89 | -5 |
| 5.89 | -2 |
| 6.89 | -1 |
| 8.89 | 0 |